Enthalpies of isomers (computed, isolated molecules, 298.15 K)

C13H19F5O2S (±0.3 kcal/mol):

isomer,relative enthalpy (kcal/mol)
CC[C@@H]1CS[C@H]2COC[C@@](CC)(C(F)F)[C@@]12OC(F)(F)F,0.0
CC[C@@H]1CS[C@@H]2COC[C@@](CC)(C(F)F)[C@]12OC(F)(F)F,5.0
CC[C@@H]1CS[C@@H]2COC[C@](CC)(C(F)F)[C@@]12OC(F)(F)F,7.2
CC[C@@H]1CS[C@@H]2COC[C@@](CC)(C(F)F)[C@@]12OC(F)(F)F,9.7

C6H10O2 (±0.18 kcal/mol):

isomer,relative enthalpy (kcal/mol)
CCC(=O)/C=C/CO,0.0
CCC(=O)/C=C\CO,0.2

C4H7FS (±0.3 kcal/mol):

isomer,relative enthalpy (kcal/mol)
CS/C=C(\C)F,0.0
CS/C=C\CF,5.4
CS[C@@H]1C[C@H]1F,13.3

C7H9F3N2O4S2 (±0.3 kcal/mol):

isomer,relative enthalpy (kcal/mol)
O=[N+]([O-])[C@@]1(/C=N/O)SCCC[C@@H](OC(F)(F)F)S1,0.0
O=[N+]([O-])[C@@]1(/C=N/O)SCCC[C@H](OC(F)(F)F)S1,0.4
O=[N+]([O-])[C@@]1(/C=N\O)SCCC[C@@H](OC(F)(F)F)S1,2.3
O=[N+]([O-])[C@@]1(/C=N\O)SCCC[C@H](OC(F)(F)F)S1,2.5

C7H6F2O (±0.2 kcal/mol):

isomer,relative enthalpy (kcal/mol)
C#CCC(=O)/C=C/C(F)F,0.0
C#CCC(=O)/C=C\C(F)F,1.5

C10H11NO4S (±0.3 kcal/mol):

isomer,relative enthalpy (kcal/mol)
CS(=O)(=O)[C@@H]1C(=O)OC[C@H]1c1ccncc1,0.0
CS(=O)(=O)[C@@H]1C(=O)OC[C@@H]1c1ccncc1,3.4

C16H17NO3 (±0.9 kcal/mol):

isomer,relative enthalpy (kcal/mol)
CCC(=O)c1cc(CN)cc2cccc(C(=O)OC)c12,0.0
CCOc1cccc(OC(=O)c2ccc(N)c(C)c2)c1,0.5
CCc1ccccc1C(=O)O[C@@H]1CCc2cnoc2C1,24.8

C9H11NO3 (±0.2 kcal/mol):

isomer,relative enthalpy (kcal/mol)
C=CC/C(=N/O)c1ccc(OC)o1,0.0
C=CC/C(=N\O)c1ccc(OC)o1,1.4